Bonds broken and formed (calculated, isolated molecules, 298.15 K, bond dissociation enthalpies in kcal/mol, ±0.5 kcal/mol)

O=[N+]([O-])N1CCN(O)CC1 + methane, C → CN1CCN([N+](=O)[O-])CC1 + water, O
Broken: N-O in O=[N+]([O-])N1CCN(O)CC1 63.0, C-H in methane, C 104.7
Formed: N-C in CN1CCN([N+](=O)[O-])CC1 81.1, O-H in water, O 118.6
ΔH = 167.7 - 199.7 = -32.0 kcal/mol

CC(CO)c1cccs1 + chlorine, ClCl → OCC(Cl)c1cccs1 + chloromethane, CCl
Broken: C-C in CC(CO)c1cccs1 75.8, Cl-Cl in chlorine, ClCl 57.8
Formed: C-Cl in OCC(Cl)c1cccs1 71.0, C-Cl in chloromethane, CCl 83.6
ΔH = 133.6 - 154.6 = -21.0 kcal/mol